**Effects of one substituent, computed (gas phase, 298.15 K, ±0.6 kcal/mol)**

**Bond dissociation enthalpy**

substituent	molecule	product	bond dissociation enthalpy (kcal/mol)
hydroxy	COC(=O)C(O)NC(=O)c1ccccc1	COC(=O)C(O)[N]C(=O)c1ccccc1 + [H]	106.3
methylthio	COC(=O)C(NC(=O)c1ccccc1)SC	COC(=O)C([N]C(=O)c1ccccc1)SC + [H]	107.0
amino	COC(=O)C(N)NC(=O)c1ccccc1	COC(=O)C(N)[N]C(=O)c1ccccc1 + [H]	107.6
isopropyl	COC(=O)C(NC(=O)c1ccccc1)C(C)C	COC(=O)C([N]C(=O)c1ccccc1)C(C)C + [H]	108.0
mercapto	COC(=O)C(S)NC(=O)c1ccccc1	COC(=O)C(S)[N]C(=O)c1ccccc1 + [H]	108.1
tert-butyl	COC(=O)C(NC(=O)c1ccccc1)C(C)(C)C	COC(=O)C([N]C(=O)c1ccccc1)C(C)(C)C + [H]	108.1
cyclopropyl	COC(=O)C(NC(=O)c1ccccc1)C1CC1	COC(=O)C([N]C(=O)c1ccccc1)C1CC1 + [H]	108.3
vinyl	C=CC(NC(=O)c1ccccc1)C(=O)OC	C=CC([N]C(=O)c1ccccc1)C(=O)OC + [H]	108.3
methyl	COC(=O)C(C)NC(=O)c1ccccc1	COC(=O)C(C)[N]C(=O)c1ccccc1 + [H]	108.3
cyano	COC(=O)C(C#N)NC(=O)c1ccccc1	COC(=O)C(C#N)[N]C(=O)c1ccccc1 + [H]	108.6
dimethylamino	COC(=O)C(NC(=O)c1ccccc1)N(C)C	COC(=O)C([N]C(=O)c1ccccc1)N(C)C + [H]	108.6
methylsulfonyl	COC(=O)C(NC(=O)c1ccccc1)S(C)(=O)=O	COC(=O)C([N]C(=O)c1ccccc1)S(C)(=O)=O + [H]	108.7
ethynyl	C#CC(NC(=O)c1ccccc1)C(=O)OC	C#CC([N]C(=O)c1ccccc1)C(=O)OC + [H]	108.8
H	COC(=O)CNC(=O)c1ccccc1	COC(=O)C[N]C(=O)c1ccccc1 + [H]	108.8
methoxy	COC(=O)C(NC(=O)c1ccccc1)OC	COC(=O)C([N]C(=O)c1ccccc1)OC + [H]	109.2
fluoro	COC(=O)C(F)NC(=O)c1ccccc1	COC(=O)C(F)[N]C(=O)c1ccccc1 + [H]	109.3
acetamido	COC(=O)C(NC(C)=O)NC(=O)c1ccccc1	COC(=O)C([N]C(=O)c1ccccc1)NC(C)=O + [H]	109.8
methoxycarbonyl	COC(=O)C(NC(=O)c1ccccc1)C(=O)OC	COC(=O)C([N]C(=O)c1ccccc1)C(=O)OC + [H]	110.5
chloro	COC(=O)C(Cl)NC(=O)c1ccccc1	COC(=O)C(Cl)[N]C(=O)c1ccccc1 + [H]	111.7
carboxy	COC(=O)C(NC(=O)c1ccccc1)C(=O)O	COC(=O)C([N]C(=O)c1ccccc1)C(=O)O + [H]	111.9

**Loss of hydrogen from the alcohol**

substituent	molecule	product	reaction enthalpy (kcal/mol)
amino	C=CCOC(=O)C(N)O	C=CCOC(=O)C(N)=O + [H][H]	4.3
hydroxy	C=CCOC(=O)C(O)O	C=CCOC(=O)C(=O)O + [H][H]	6.9
dimethylamino	C=CCOC(=O)C(O)N(C)C	C=CCOC(=O)C(=O)N(C)C + [H][H]	7.9
methoxy	C=CCOC(=O)C(O)OC	C=CCOC(=O)C(=O)OC + [H][H]	8.8
fluoro	C=CCOC(=O)C(O)F	C=CCOC(=O)C(=O)F + [H][H]	16.6
cyclopropyl	C=CCOC(=O)C(O)C1CC1	C=CCOC(=O)C(=O)C1CC1 + [H][H]	18.9
chloro	C=CCOC(=O)C(O)Cl	C=CCOC(=O)C(=O)Cl + [H][H]	20.1
phenyl	C=CCOC(=O)C(O)c1ccccc1	C=CCOC(=O)C(=O)c1ccccc1 + [H][H]	20.4
vinyl	C=CCOC(=O)C(O)C=C	C=CCOC(=O)C(=O)C=C + [H][H]	20.5
methyl	C=CCOC(=O)C(C)O	C=CCOC(=O)C(C)=O + [H][H]	21.2
ethyl	C=CCOC(=O)C(O)CC	C=CCOC(=O)C(=O)CC + [H][H]	21.2
bromo	C=CCOC(=O)C(O)Br	C=CCOC(=O)C(=O)Br + [H][H]	21.4
isopropyl	C=CCOC(=O)C(O)C(C)C	C=CCOC(=O)C(=O)C(C)C + [H][H]	22.4
ethynyl	C#CC(O)C(=O)OCC=C	C#CC(=O)C(=O)OCC=C + [H][H]	22.6
benzyl	C=CCOC(=O)C(O)Cc1ccccc1	C=CCOC(=O)C(=O)Cc1ccccc1 + [H][H]	23.0
aminomethyl	C=CCOC(=O)C(O)CN	C=CCOC(=O)C(=O)CN + [H][H]	23.0
acetyl	C=CCOC(=O)C(O)C(C)=O	C=CCOC(=O)C(=O)C(C)=O + [H][H]	27.0
carboxy	C=CCOC(=O)C(O)C(=O)O	C=CCOC(=O)C(=O)C(=O)O + [H][H]	29.0
methylsulfonyl	C=CCOC(=O)C(O)S(C)(=O)=O	C=CCOC(=O)C(=O)S(C)(=O)=O + [H][H]	30.8
trifluoromethyl	C=CCOC(=O)C(O)C(F)(F)F	C=CCOC(=O)C(=O)C(F)(F)F + [H][H]	31.6

substituent	molecule	product	reaction enthalpy (kcal/mol)
H	O=[N+]([O-])CCCO	O=CCC[N+](=O)[O-] + [H][H]	18.1
4-pyridyl	O=[N+]([O-])CC(CO)c1ccncc1	O=CC(C[N+](=O)[O-])c1ccncc1 + [H][H]	18.3
chloromethyl	O=[N+]([O-])CC(CO)CCl	O=CC(CCl)C[N+](=O)[O-] + [H][H]	19.0
amino	NC(CO)C[N+](=O)[O-]	NC(C=O)C[N+](=O)[O-] + [H][H]	19.7
difluoromethyl	O=[N+]([O-])CC(CO)C(F)F	O=CC(C[N+](=O)[O-])C(F)F + [H][H]	20.2
acetoxy	CC(=O)OC(CO)C[N+](=O)[O-]	CC(=O)OC(C=O)C[N+](=O)[O-] + [H][H]	20.3